Computed deprotonation enthalpies (isolated molecules, 298.15 K, ±2 kJ/mol)

O=[N+]([O-])C1CCCC(CO)O1:

{"ion_formed": "O=[N+]([O-])[C-]1CCCC(CO)O1", "atom": "C", "deprotonation_enthalpy_kj_per_mol": 1483}
{"ion_formed": "O=[N+]([O-])C1CCCC(C[O-])O1", "atom": "O", "deprotonation_enthalpy_kj_per_mol": 1541}

C=C(COC=CC(=O)O)c1ccc(Cl)cc1:

{"ion_formed": "C=C(COC=CC(=O)[O-])c1ccc(Cl)cc1", "atom": "O", "deprotonation_enthalpy_kj_per_mol": 1434}

COP(=O)(OC)OCC(=O)OCS(C)(=O)=O:

{"ion_formed": "COP(=O)(OC)O[CH-]C(=O)OCS(C)(=O)=O", "atom": "C", "deprotonation_enthalpy_kj_per_mol": 1448}
{"ion_formed": "[CH2-]S(=O)(=O)COC(=O)COP(=O)(OC)OC", "atom": "C", "deprotonation_enthalpy_kj_per_mol": 1485}
{"ion_formed": "COP(=O)(OC)OCC(=O)O[CH-]S(C)(=O)=O", "atom": "C", "deprotonation_enthalpy_kj_per_mol": 1505}

C#CCN(C)C(C)=O:

{"ion_formed": "[C-]#CCN(C)C(C)=O", "atom": "C", "deprotonation_enthalpy_kj_per_mol": 1545}
{"ion_formed": "C#CCN(C)C([CH2-])=O", "atom": "C", "deprotonation_enthalpy_kj_per_mol": 1559}